Reaction enthalpies from bond strengths, computed (isolated molecules, 298.15 K, bond dissociation enthalpies in kJ/mol, ±2 kJ/mol)

C=Cc1cc(CO)on1 + [H][H] (hydrogen) -> OCc1ccno1 + C=C (ethylene): ΔH -8.9 kJ/mol
  broken: C-C in C=Cc1cc(CO)on1 507.2, H-H in [H][H] (hydrogen) 435.4
  formed: C-H in OCc1ccno1 489.4, C-H in C=C (ethylene) 462.1